## Effects of one substituent (computed, gas phase, 298.15 K, ±0.03 eV)

### Bond dissociation enthalpy

{"substituent": "4-pyridyl", "molecule": "Clc1ccc(CSCc2ccncc2)cc1", "product": "Clc1ccc(CS[CH]c2ccncc2)cc1 + [H]", "bond_dissociation_enthalpy_ev": 3.694}
{"substituent": "4-aminophenyl", "molecule": "Nc1ccc(CSCc2ccc(Cl)cc2)cc1", "product": "Nc1ccc([CH]SCc2ccc(Cl)cc2)cc1 + [H]", "bond_dissociation_enthalpy_ev": 3.717}
{"substituent": "cyano", "molecule": "N#CCSCc1ccc(Cl)cc1", "product": "N#C[CH]SCc1ccc(Cl)cc1 + [H]", "bond_dissociation_enthalpy_ev": 3.732}
{"substituent": "cyclopropyl", "molecule": "Clc1ccc(CSCC2CC2)cc1", "product": "Clc1ccc(CS[CH]C2CC2)cc1 + [H]", "bond_dissociation_enthalpy_ev": 4.044}
{"substituent": "H", "molecule": "CSCc1ccc(Cl)cc1", "product": "[CH2]SCc1ccc(Cl)cc1 + [H]", "bond_dissociation_enthalpy_ev": 4.091}
{"substituent": "trifluoromethyl", "molecule": "FC(F)(F)CSCc1ccc(Cl)cc1", "product": "FC(F)(F)[CH]SCc1ccc(Cl)cc1 + [H]", "bond_dissociation_enthalpy_ev": 4.151}

{"substituent": "carbamoyl", "molecule": "N#CCc1ccc(C(N)=O)cc1", "product": "N#CCc1c[c]c(C(N)=O)cc1 + [H]", "bond_dissociation_enthalpy_ev": 4.780}
{"substituent": "tert-butyl", "molecule": "CC(C)(C)c1ccc(CC#N)cc1", "product": "CC(C)(C)c1[c]cc(CC#N)cc1 + [H]", "bond_dissociation_enthalpy_ev": 4.836}
{"substituent": "H", "molecule": "cyanomethylbenzene (N#CCc1ccccc1)", "product": "N#CCc1c[c]ccc1 + [H]", "bond_dissociation_enthalpy_ev": 4.869}
{"substituent": "methoxy", "molecule": "COc1ccc(CC#N)cc1", "product": "COc1[c]cc(CC#N)cc1 + [H]", "bond_dissociation_enthalpy_ev": 4.924}
{"substituent": "methoxycarbonyl", "molecule": "COC(=O)c1ccc(CC#N)cc1", "product": "COC(=O)c1[c]cc(CC#N)cc1 + [H]", "bond_dissociation_enthalpy_ev": 4.943}
{"substituent": "fluoro", "molecule": "N#CCc1ccc(F)cc1", "product": "N#CCc1c[c]c(F)cc1 + [H]", "bond_dissociation_enthalpy_ev": 5.011}
{"substituent": "nitro", "molecule": "N#CCc1ccc([N+](=O)[O-])cc1", "product": "N#CCc1c[c]c([N+](=O)[O-])cc1 + [H]", "bond_dissociation_enthalpy_ev": 5.026}

### Proton affinity

{"substituent": "trifluoromethoxy", "molecule": "O=C(O)N(OC(F)(F)F)c1ccco1", "product": "OC(=[OH+])N(OC(F)(F)F)c1ccco1", "proton_affinity_ev": 8.447}
{"substituent": "fluoro", "molecule": "O=C(O)N(F)c1ccco1", "product": "OC(=[OH+])N(F)c1ccco1", "proton_affinity_ev": 8.468}
{"substituent": "H", "molecule": "O=C(O)Nc1ccco1", "product": "OC(=[OH+])Nc1ccco1", "proton_affinity_ev": 8.725}
{"substituent": "hydroxymethyl", "molecule": "O=C(O)N(CO)c1ccco1", "product": "OCN(C(O)=[OH+])c1ccco1", "proton_affinity_ev": 8.822}
{"substituent": "carbamoyl", "molecule": "NC(=O)N(C(=O)O)c1ccco1", "product": "NC(=O)N(C(O)=[OH+])c1ccco1", "proton_affinity_ev": 8.886}
{"substituent": "4-fluorophenyl", "molecule": "O=C(O)N(c1ccc(F)cc1)c1ccco1", "product": "OC(=[OH+])N(c1ccc(F)cc1)c1ccco1", "proton_affinity_ev": 9.035}
{"substituent": "2-oxopropyl", "molecule": "CC(=O)CN(C(=O)O)c1ccco1", "product": "CC(=O)CN(C(O)=[OH+])c1ccco1", "proton_affinity_ev": 9.144}